Bond dissociation enthalpies (computed, isolated molecules, 298.15 K, some bonds left out, ±0.6 kcal/mol)

**CN(C)C1CCCC(S)O1**

| bond | radicals formed | bond dissociation enthalpy (kcal/mol) |
| --- | --- | --- |
| C-N | [CH3] (methyl radical) + C[N]C1CCCC(S)O1 | 80.1 |
| C-N | C[N]C + SC1CCC[CH]O1 | 81.9 |
| C-S | CN(C)C1CCC[CH]O1 + [SH] (sulfanyl radical) | 72.5 |
| C-H | [CH2]N(C)C1CCCC(S)O1 + [H] (hydrogen atom) | 93.7 |
| C-H | CN(C)[C]1CCCC(S)O1 + [H] (hydrogen atom) | 93.7 |
| C-H | CN(C)C1[CH]CCC(S)O1 + [H] (hydrogen atom) | 99.6 |
| C-H | CN(C)C1C[CH]CC(S)O1 + [H] (hydrogen atom) | 99.2 |
| C-H | CN(C)C1CCC[C](S)O1 + [H] (hydrogen atom) | 93.1 |
| S-H | CN(C)C1CCCC([S])O1 + [H] (hydrogen atom) | 87.4 |

**COC(=O)C1CCCC(Br)O1**

| bond | radicals formed | bond dissociation enthalpy (kcal/mol) |
| --- | --- | --- |
| C-O | [CH3] (methyl radical) + [O]C(=O)C1CCCC(Br)O1 | 88.2 |
| C-O | C[O] (methoxy radical) + O=[C]C1CCCC(Br)O1 | 99.2 |
| C-C | CO[C]=O + BrC1CCC[CH]O1 | 88.8 |
| C-Br | COC(=O)C1CCC[CH]O1 + [Br] (bromine atom) | 71.1 |
| C-H | [CH2]OC(=O)C1CCCC(Br)O1 + [H] (hydrogen atom) | 99.6 |
| C-H | COC(=O)C1[CH]CCC(Br)O1 + [H] (hydrogen atom) | 100.7 |
| C-H | COC(=O)C1C[CH]CC(Br)O1 + [H] (hydrogen atom) | 99.9 |
| C-H | COC(=O)C1CCC[C](Br)O1 + [H] (hydrogen atom) | 98.7 |

**COC(=O)C1CCCC(C#N)O1**

| bond | radicals formed | bond dissociation enthalpy (kcal/mol) |
| --- | --- | --- |
| C-O | C[O] (methoxy radical) + N#CC1CCCC([C]=O)O1 | 100.1 |
| C-C | CO[C]=O + N#CC1CCC[CH]O1 | 88.7 |
| C-C | COC(=O)C1CCC[CH]O1 + [C]#N | 114.9 |
| C-H | [CH2]OC(=O)C1CCCC(C#N)O1 + [H] (hydrogen atom) | 99.8 |
| C-H | COC(=O)C1[CH]CCC(C#N)O1 + [H] (hydrogen atom) | 101.0 |
| C-H | COC(=O)C1C[CH]CC(C#N)O1 + [H] (hydrogen atom) | 99.8 |
| C-H | COC(=O)C1CC[CH]C(C#N)O1 + [H] (hydrogen atom) | 101.5 |
| C-H | COC(=O)C1CCC[C](C#N)O1 + [H] (hydrogen atom) | 88.9 |

**COC(=O)C1CCCC(C(=O)OC)O1**

| bond | radicals formed | bond dissociation enthalpy (kcal/mol) |
| --- | --- | --- |
| C-O | [CH3] (methyl radical) + COC(=O)C1CCCC(C([O])=O)O1 | 87.2 |
| C-O | C[O] (methoxy radical) + COC(=O)C1CCCC([C]=O)O1 | 98.7 |
| C-C | CO[C]=O + COC(=O)C1CCC[CH]O1 | 88.1 |
| C-H | [CH2]OC(=O)C1CCCC(C(=O)OC)O1 + [H] (hydrogen atom) | 99.3 |
| C-H | COC(=O)C1[CH]CCC(C(=O)OC)O1 + [H] (hydrogen atom) | 100.7 |
| C-H | COC(=O)C1C[CH]CC(C(=O)OC)O1 + [H] (hydrogen atom) | 99.4 |

**COC(=O)C1CCCC(C(C)=O)O1**

| bond | radicals formed | bond dissociation enthalpy (kcal/mol) |
| --- | --- | --- |
| C-O | [CH3] (methyl radical) + CC(=O)C1CCCC(C([O])=O)O1 | 88.3 |
| C-O | C[O] (methoxy radical) + CC(=O)C1CCCC([C]=O)O1 | 99.5 |
| C-C | CO[C]=O + CC(=O)C1CCC[CH]O1 | 88.4 |
| C-C | COC(=O)C1CCC[CH]O1 + C[C]=O (acetyl radical) | 81.2 |
| C-C | COC(=O)C1CCCC([C]=O)O1 + [CH3] (methyl radical) | 86.2 |
| C-H | [CH2]OC(=O)C1CCCC(C(C)=O)O1 + [H] (hydrogen atom) | 99.7 |
| C-H | COC(=O)C1C[CH]CC(C(C)=O)O1 + [H] (hydrogen atom) | 99.4 |
| C-H | COC(=O)C1CC[CH]C(C(C)=O)O1 + [H] (hydrogen atom) | 100.5 |
| C-H | [CH2]C(=O)C1CCCC(C(=O)OC)O1 + [H] (hydrogen atom) | 95.6 |

**COC(=O)C1CCCC(C(F)(F)F)O1**

| bond | radicals formed | bond dissociation enthalpy (kcal/mol) |
| --- | --- | --- |
| C-O | [CH3] (methyl radical) + [O]C(=O)C1CCCC(C(F)(F)F)O1 | 88.6 |
| C-O | C[O] (methoxy radical) + O=[C]C1CCCC(C(F)(F)F)O1 | 99.6 |
| C-C | CO[C]=O + FC(F)(F)C1CCC[CH]O1 | 88.5 |
| C-C | COC(=O)C1CCC[CH]O1 + F[C](F)F | 96.5 |
| C-F | COC(=O)C1CCCC([C](F)F)O1 + [F] (fluorine atom) | 127.6 |
| C-H | [CH2]OC(=O)C1CCCC(C(F)(F)F)O1 + [H] (hydrogen atom) | 99.7 |
| C-H | COC(=O)C1[CH]CCC(C(F)(F)F)O1 + [H] (hydrogen atom) | 100.1 |
| C-H | COC(=O)C1C[CH]CC(C(F)(F)F)O1 + [H] (hydrogen atom) | 99.6 |
| C-H | COC(=O)C1CC[CH]C(C(F)(F)F)O1 + [H] (hydrogen atom) | 101.0 |
| C-H | COC(=O)C1CCC[C](C(F)(F)F)O1 + [H] (hydrogen atom) | 96.4 |

**COC(=O)C1CCCC(C)O1**

| bond | radicals formed | bond dissociation enthalpy (kcal/mol) |
| --- | --- | --- |
| C-O | [CH3] (methyl radical) + CC1CCCC(C([O])=O)O1 | 86.9 |
| C-O | C[O] (methoxy radical) + CC1CCCC([C]=O)O1 | 98.7 |
| C-C | CO[C]=O + CC1CCC[CH]O1 | 87.5 |
| C-C | COC(=O)C1CCC[CH]O1 + [CH3] (methyl radical) | 89.1 |
| C-H | [CH2]OC(=O)C1CCCC(C)O1 + [H] (hydrogen atom) | 99.4 |
| C-H | COC(=O)C1[CH]CCC(C)O1 + [H] (hydrogen atom) | 99.7 |
| C-H | COC(=O)C1C[CH]CC(C)O1 + [H] (hydrogen atom) | 99.1 |
| C-H | COC(=O)C1CC[CH]C(C)O1 + [H] (hydrogen atom) | 100.7 |
| C-H | COC(=O)C1CCC[C](C)O1 + [H] (hydrogen atom) | 95.2 |
| C-H | [CH2]C1CCCC(C(=O)OC)O1 + [H] (hydrogen atom) | 102.9 |

**COC(=O)C1CCCC(C2CC2)O1**

| bond | radicals formed | bond dissociation enthalpy (kcal/mol) |
| --- | --- | --- |
| C-O | [CH3] (methyl radical) + [O]C(=O)C1CCCC(C2CC2)O1 | 87.1 |
| C-O | C[O] (methoxy radical) + O=[C]C1CCCC(C2CC2)O1 | 98.6 |
| C-C | CO[C]=O + [CH]1CCCC(C2CC2)O1 | 88.0 |
| C-C | COC(=O)C1CCC[CH]O1 + [CH]1CC1 | 98.0 |
| C-H | [CH2]OC(=O)C1CCCC(C2CC2)O1 + [H] (hydrogen atom) | 99.4 |
| C-H | COC(=O)C1[CH]CCC(C2CC2)O1 + [H] (hydrogen atom) | 99.9 |
| C-H | COC(=O)C1C[CH]CC(C2CC2)O1 + [H] (hydrogen atom) | 99.2 |
| C-H | COC(=O)C1CC[CH]C(C2CC2)O1 + [H] (hydrogen atom) | 100.7 |
| C-H | COC(=O)C1CCC[C](C2CC2)O1 + [H] (hydrogen atom) | 94.0 |
| C-H | COC(=O)C1CCCC([C]2CC2)O1 + [H] (hydrogen atom) | 107.9 |
| C-H | COC(=O)C1CCCC(C2[CH]C2)O1 + [H] (hydrogen atom) | 109.2 |